Calculated geometry and vibrations (isolated molecules, Å, at the energy minimum)

O/C(=C/C1CC1)C[C@@H]1CO1, C8H12O2

Vibrational wavenumbers, cm⁻¹: 43, 75, 116, 150, 180, 221, 311, 375, 389, 417, 478, 568, 618, 666, 762, 788, 816, 836, 848, 859, 881, 925, 944, 987, 1030, 1054, 1062, 1079, 1106, 1136, 1152, 1165, 1180, 1206, 1217, 1232, 1271, 1295, 1301, 1362, 1389, 1436, 1456, 1470, 1476, 1512, 1534, 1745, 3035, 3121, 3122, 3131, 3139, 3143, 3148, 3160, 3221, 3226, 3241, 3688
Zero-point energy: 493.4 kJ/mol
Entropy at 298.15 K (vibrations below 60 cm^-1 counted as 60): 409.9 J/(mol K)
Rotational constants (GHz): 2.450, 0.829, 0.719

22
O/C(=C/C1CC1)C[C@@H]1CO1 C8H12O2
O 0.780 1.852 -1.508
C 0.767 0.834 -0.595
C 1.155 -0.388 -0.977
C 1.250 -1.576 -0.090
C 0.051 -2.073 0.677
C 0.559 -2.846 -0.505
C 0.368 1.219 0.798
C -1.012 1.818 0.906
C -2.050 1.594 -0.097
O -1.336 2.845 -0.049
H 0.171 2.536 -1.196
H 1.459 -0.503 -2.011
H 2.203 -1.723 0.403
H -0.874 -1.528 0.553
H 0.211 -2.485 1.662
H 1.062 -3.783 -0.322
H -0.028 -2.808 -1.410
H 0.423 0.348 1.448
H 1.084 1.954 1.176
H -1.331 2.064 1.912
H -3.092 1.669 0.183
H -1.821 0.981 -0.959

O/C(=C\C1CC1)C[C@@H]1CO1, C8H12O2

Vibrational wavenumbers, cm⁻¹: 42, 72, 102, 129, 180, 226, 308, 371, 381, 417, 472, 563, 624, 709, 768, 779, 813, 832, 849, 877, 893, 917, 931, 985, 992, 1048, 1058, 1072, 1107, 1142, 1155, 1165, 1181, 1206, 1223, 1237, 1242, 1297, 1329, 1363, 1384, 1441, 1449, 1470, 1473, 1515, 1534, 1762, 3028, 3097, 3122, 3141, 3142, 3146, 3170, 3198, 3222, 3227, 3242, 3686
Zero-point energy: 493.5 kJ/mol
Entropy at 298.15 K (vibrations below 60 cm^-1 counted as 60): 413.0 J/(mol K)
Rotational constants (GHz): 3.432, 0.613, 0.610

22
O/C(=C\C1CC1)C[C@@H]1CO1 C8H12O2
O -1.322 0.826 0.837
C -0.648 -0.257 0.338
C 0.678 -0.348 0.482
C 1.510 0.676 1.134
C 2.694 0.248 1.965
C 2.916 0.907 0.636
C -1.492 -1.317 -0.303
C -2.317 -0.833 -1.469
C -1.972 0.358 -2.239
O -3.035 0.399 -1.267
H -2.152 0.903 0.345
H 1.168 -1.240 0.111
H 0.973 1.546 1.479
H 2.886 -0.813 2.038
H 2.912 0.813 2.858
H 3.285 1.921 0.625
H 3.256 0.289 -0.181
H -2.178 -1.732 0.442
H -0.851 -2.129 -0.645
H -2.917 -1.592 -1.959
H -2.304 0.450 -3.263
H -1.090 0.922 -1.962

C=C[SiH2]OCCC#N, C5H9NOSi

Vibrational wavenumbers, cm⁻¹: 41, 57, 77, 118, 153, 212, 260, 318, 355, 374, 505, 570, 654, 720, 742, 785, 841, 910, 935, 972, 992, 1024, 1032, 1045, 1094, 1162, 1254, 1294, 1303, 1370, 1427, 1442, 1469, 1522, 1636, 2225, 2286, 2300, 3023, 3068, 3083, 3123, 3124, 3144, 3210
Zero-point energy: 342.5 kJ/mol
Entropy at 298.15 K (vibrations below 60 cm^-1 counted as 60): 414.1 J/(mol K)
Rotational constants (GHz): 2.263, 1.211, 0.934

17
C=C[SiH2]OCCC#N C5H9NOSi
C -2.655 -0.775 0.226
C -1.388 -1.185 0.078
Si -0.426 -0.816 -1.455
O 0.938 0.045 -1.116
C 0.929 1.213 -0.328
C 1.985 1.085 0.763
C 1.675 -0.023 1.666
N 1.395 -0.900 2.364
H -3.160 -0.210 -0.548
H -3.230 -0.993 1.117
H -0.930 -1.740 0.890
H 0.068 -2.023 -2.132
H -1.320 -0.044 -2.349
H -0.050 1.383 0.129
H 1.170 2.073 -0.953
H 2.043 2.007 1.341
H 2.956 0.903 0.306

C=CC[C@@H](/C=C\C(=O)OC)OC=C, C10H14O3

Vibrational wavenumbers, cm⁻¹: 21, 53, 65, 72, 105, 116, 138, 161, 173, 200, 236, 268, 311, 352, 371, 403, 442, 467, 578, 618, 649, 713, 731, 747, 838, 841, 875, 921, 936, 937, 990, 993, 1012, 1017, 1023, 1041, 1048, 1116, 1153, 1186, 1216, 1221, 1236, 1253, 1270, 1301, 1331, 1348, 1354, 1389, 1441, 1450, 1461, 1480, 1491, 1496, 1508, 1677, 1697, 1701, 1770, 3039, 3065, 3087, 3110, 3142, 3147, 3155, 3163, 3178, 3181, 3204, 3206, 3235, 3273
Zero-point energy: 587.3 kJ/mol
Entropy at 298.15 K (vibrations below 60 cm^-1 counted as 60): 504.6 J/(mol K)
Rotational constants (GHz): 0.963, 0.580, 0.413

27
C=CC[C@@H](/C=C\C(=O)OC)OC=C C10H14O3
C -0.799 -0.235 -3.135
C -1.387 -0.160 -1.942
C -1.590 1.115 -1.188
C -0.871 1.121 0.162
C 0.614 1.195 -0.030
C 1.501 0.195 -0.044
C 1.172 -1.218 0.226
O 0.090 -1.663 0.531
O 2.269 -1.983 0.099
C 2.048 -3.376 0.340
O -1.312 2.305 0.828
C -1.053 2.378 2.158
C -0.459 1.470 2.933
H -0.680 -1.181 -3.644
H -0.428 0.650 -3.634
H -1.737 -1.066 -1.461
H -1.252 1.968 -1.780
H -2.651 1.262 -0.973
H -1.159 0.242 0.735
H 0.975 2.199 -0.228
H 2.542 0.401 -0.249
H 1.348 -3.778 -0.388
H 3.019 -3.846 0.239
H 1.648 -3.529 1.339
H -1.411 3.318 2.553
H -0.088 0.523 2.572
H -0.349 1.695 3.982